# Conformers, calculated (isolated molecules, atoms numbered as in the SMILES, hydrogens last, from a machine-learned potential, ±0.004 eV)

## CC(C)(C)c1cccc(OCN)c1

conformer,shape,ΔE (eV)
1,C1-C2-C5-C6 61°; C8-C9-O10-C11 1°; C9-O10-C11-N12 179°; O10-C11-N12-H28 61°,0.000
2,C1-C2-C5-C6 0°; C8-C9-O10-C11 -179°; C9-O10-C11-N12 180°; O10-C11-N12-H28 60°,0.005
3,C1-C2-C5-C6 -2°; C8-C9-O10-C11 -174°; C9-O10-C11-N12 73°; O10-C11-N12-H28 60°,0.006
4,C1-C2-C5-C6 -180°; C8-C9-O10-C11 -179°; C9-O10-C11-N12 180°; O10-C11-N12-H28 -60°,0.013

## CS(=O)(=O)/C=C\OCO

conformer,shape,ΔE (eV)
1,C1-S2-C5-C6 69°; C5-C6-O7-C8 121°; C6-O7-C8-O9 -56°; O7-C8-O9-H17 -47°; hydrogen bond O9-H···O4 2.02 Å,0.000
2,C1-S2-C5-C6 -176°; C5-C6-O7-C8 7°; C6-O7-C8-O9 78°; O7-C8-O9-H17 -93°; hydrogen bond O9-H···O3 1.82 Å,0.044
3,C1-S2-C5-C6 63°; C5-C6-O7-C8 173°; C6-O7-C8-O9 66°; O7-C8-O9-H17 70°,0.086
4,C1-S2-C5-C6 -62°; C5-C6-O7-C8 -101°; C6-O7-C8-O9 125°; O7-C8-O9-H17 -66°; hydrogen bond O9-H···O4 1.91 Å,0.101
5,C1-S2-C5-C6 -161°; C5-C6-O7-C8 121°; C6-O7-C8-O9 -59°; O7-C8-O9-H17 -47°; hydrogen bond O9-H···O3 2.05 Å,0.132

## O=c1cc(-c2ccccc2)[nH]c(=O)[nH]1

conformer,shape,ΔE (eV)
1,C3-C4-C5-C6 142°,0.000
2,C3-C4-C5-C6 180°,0.074

## CCCO[SiH2]C(F)F

conformer,shape,ΔE (eV)
1,C1-C2-C3-O4 -63°; C2-C3-O4-Si5 -176°; C3-O4-Si5-C6 -74°; O4-Si5-C6-F7 60°,0.000
2,C1-C2-C3-O4 180°; C2-C3-O4-Si5 -173°; C3-O4-Si5-C6 -74°; O4-Si5-C6-F7 59°,0.008
3,C1-C2-C3-O4 61°; C2-C3-O4-Si5 108°; C3-O4-Si5-C6 -64°; O4-Si5-C6-F7 -55°,0.016
4,C1-C2-C3-O4 63°; C2-C3-O4-Si5 -160°; C3-O4-Si5-C6 -66°; O4-Si5-C6-F7 -56°,0.018
5,C1-C2-C3-O4 179°; C2-C3-O4-Si5 109°; C3-O4-Si5-C6 -63°; O4-Si5-C6-F7 -56°,0.020

## CC(=O)/C=C/[C@@H]1C[C@@H]1C#N

conformer,shape,ΔE (eV)
1,C1-C2-C4-C5 -4°; C4-C5-C6-C7 -26°,0.000
2,C1-C2-C4-C5 -173°; C4-C5-C6-C7 18°,0.004
3,C1-C2-C4-C5 178°; C4-C5-C6-C7 110°,0.041

## CC(=O)/C=C\[C@@H]1C[C@@H]1C#N

conformer,shape,ΔE (eV)
1,C1-C2-C4-C5 -176°; C4-C5-C6-C7 -144°,0.000
2,C1-C2-C4-C5 -153°; C4-C5-C6-C7 134°,0.075
3,C1-C2-C4-C5 3°; C4-C5-C6-C7 -143°,0.147